**Conformers of CC(=O)O/N=C/Cl (calculated, gas phase, atoms numbered as in the SMILES, hydrogens last, ±0.004 eV)**

conformer: shape, ΔE (eV)
1: C1-C2-O4-N5 1°; C2-O4-N5-C6 -179°, 0.000
2: C1-C2-O4-N5 179°; C2-O4-N5-C6 -180°, 0.010